Calculated bonds broken and formed (isolated molecules, 298.15 K, bond dissociation enthalpies in kcal/mol, ±0.5 kcal/mol)

C=NCCC(=O)O + chloromethane (CCl) -> C=NC + O=C(O)CCCl
Broken: N-C in C=NCCC(=O)O 74.2, C-Cl in chloromethane (CCl) 83.6
Formed: N-C in C=NC 72.7, C-Cl in O=C(O)CCCl 84.0
ΔH = 157.8 - 156.7 = 1.1 kcal/mol